Electron affinities of radicals (computed, isolated molecules, 298.15 K, machine-learned potential, ±0.5 kcal/mol)

radical	anion	electron affinity (kcal/mol)
C[C](Cl)C=O	C[C-](Cl)C=O	43.6
C#Cc1ccccc1[O]	C#Cc1ccccc1[O-]	58.4
[C]#Cc1ccccc1O	[C-]#Cc1ccccc1O	79.1